Electron affinities of radicals (computed, gas phase, 298.15 K, ±0.5 kcal/mol):

| radical | anion | electron affinity (kcal/mol) |
| --- | --- | --- |
| [CH2]C(=O)c1nc(C(=O)OC)c[nH]1 | [CH2-]C(=O)c1nc(C(=O)OC)c[nH]1 | 56.7 |
| COC(=O)C1=C[N]C(C(C)=O)=N1 | COC(=O)c1c[n-]c(C(C)=O)n1 | 85.9 |